Conformers, calculated (isolated molecules, atoms numbered as in the SMILES, hydrogens last, from a machine-learned potential, ±0.1 kcal/mol):

**NC(=S)CC(=O)O**

conformer,shape,relative energy (kcal/mol)
1,H8-N1-C2-S3 3°; N1-C2-C4-C5 30°; C2-C4-C5-O6 -32°; C4-C5-O7-H12 177°; hydrogen bond N1-H···O6 1.96 Å,0.00
2,H8-N1-C2-S3 177°; N1-C2-C4-C5 48°; C2-C4-C5-O6 112°; C4-C5-O7-H12 180°,2.60
3,H8-N1-C2-S3 1°; N1-C2-C4-C5 116°; C2-C4-C5-O6 -135°; C4-C5-O7-H12 -8°,2.65
4,H8-N1-C2-S3 -174°; N1-C2-C4-C5 -23°; C2-C4-C5-O6 22°; C4-C5-O7-H12 3°; hydrogen bond N1-H···O6 1.92 Å,4.52

**C=C[C@@H](OC(=O)C[S@@](C)=O)C(F)(F)F**

conformer,shape,relative energy (kcal/mol)
1,C1-C2-C3-O4 7°; C2-C3-O4-C5 -106°; C3-O4-C5-O6 1°; O4-C5-C7-S8 -99°; C5-C7-S8-C9 -66°,0.00
2,C1-C2-C3-O4 126°; C2-C3-O4-C5 -128°; C3-O4-C5-O6 -2°; O4-C5-C7-S8 -98°; C5-C7-S8-C9 -70°,1.70
3,C1-C2-C3-O4 126°; C2-C3-O4-C5 -136°; C3-O4-C5-O6 2°; O4-C5-C7-S8 70°; C5-C7-S8-C9 62°,1.77
4,C1-C2-C3-O4 2°; C2-C3-O4-C5 -135°; C3-O4-C5-O6 1°; O4-C5-C7-S8 69°; C5-C7-S8-C9 60°,2.01

**C=C[C@@H](OC(=O)C[S@](C)=O)C(F)(F)F**

conformer,shape,relative energy (kcal/mol)
1,C1-C2-C3-O4 0°; C2-C3-O4-C5 -100°; C3-O4-C5-O6 -1°; O4-C5-C7-S8 -91°; C5-C7-S8-C9 -73°,0.00
2,C1-C2-C3-O4 125°; C2-C3-O4-C5 -121°; C3-O4-C5-O6 0°; O4-C5-C7-S8 -99°; C5-C7-S8-C9 -77°,0.31
3,C1-C2-C3-O4 128°; C2-C3-O4-C5 -139°; C3-O4-C5-O6 3°; O4-C5-C7-S8 85°; C5-C7-S8-C9 53°,0.73
4,C1-C2-C3-O4 5°; C2-C3-O4-C5 -132°; C3-O4-C5-O6 3°; O4-C5-C7-S8 -135°; C5-C7-S8-C9 -79°,0.76
5,C1-C2-C3-O4 2°; C2-C3-O4-C5 -138°; C3-O4-C5-O6 3°; O4-C5-C7-S8 86°; C5-C7-S8-C9 54°,0.95

**C#C/C=C/C(=C)c1ccccc1**

conformer,shape,relative energy (kcal/mol)
1,C3-C4-C5-C6 180°; C4-C5-C7-C8 90°,0.00
2,C3-C4-C5-C6 37°; C4-C5-C7-C8 -146°,1.06